**(NaBr)15 clusters by shape (machine-learned potential, ±0.4 kcal/mol), calculated**

| shape | neighbours per atom | length × width × height (Å) | energy above the lowest of the shapes tried (kcal/mol) |
| --- | --- | --- | --- |
| block of 2 × 3 × 5 atoms | 3.9 | 11.6 × 5.9 × 3.2 | 0.0 |
| stack of 3 rings of 10 atoms | 3.3 | 9.3 × 9.1 × 5.8 | 37.1 |
| stack of 5 rings of 6 atoms | 3.6 | 11.4 × 5.9 × 5.2 | 10.3 |

Lowest (Å):
30
Na15Br15
Na      0.270      0.192      0.295
Br     -0.151     -0.042      3.022
Na      0.161      0.093      5.828
Br     -0.141     -0.040      8.634
Na      0.289      0.194     11.360
Br     -0.158      2.918      0.026
Na     -0.022      2.917      2.956
Br     -0.183      2.918      5.827
Na     -0.015      2.920      8.698
Br     -0.145      2.919     11.628
Na      0.275      5.643      0.294
Br     -0.146      5.876      3.020
Na      0.163      5.744      5.826
Br     -0.141      5.879      8.633
Na      0.286      5.644     11.359
Br      2.990      0.084      0.160
Na      2.759      0.075      2.978
Br      2.994     -0.045      5.824
Na      2.768      0.080      8.669
Br      3.008      0.091     11.485
Na      2.806      2.916      0.172
Br      2.918      2.914      3.020
Na      2.809      2.917      5.823
Br      2.925      2.918      8.626
Na      2.819      2.919     11.474
Br      2.995      5.744      0.161
Na      2.765      5.752      2.977
Br      2.997      5.878      5.823
Na      2.769      5.757      8.669
Br      3.006      5.749     11.487